Computed deprotonation enthalpies of C#CC(N)NC(=O)c1ccccc1 (isolated molecules, 298.15 K, ±0.6 kcal/mol)

ion formed                 atom  deprotonation enthalpy (kcal/mol)
C#CC(N)[N-]C(=O)c1ccccc1   N     344.8
[C-]#CC(N)NC(=O)c1ccccc1   C     366.6
C#CC([NH-])NC(=O)c1ccccc1  N     374.9